Calculated geometry (gas phase, Å, at the energy minimum)

15
C5H6O4
H 1.98 -0.56 0.40
C -0.08 1.84 1.11
O -1.57 -0.74 -2.29
O 0.69 -1.18 1.90
O -1.07 -1.61 -0.30
H 1.92 0.40 1.88
C -0.96 -0.71 -1.10
C 1.31 -0.15 1.17
O -0.44 2.78 1.70
C -0.12 0.53 -0.94
C 0.36 0.78 0.46
H 0.02 -1.57 1.32
H 0.73 0.40 -1.62
H -0.69 1.37 -1.34
H -2.06 -1.57 -2.34

Structure: O=C=C(CO)CC(=O)O

16
C7H6O2S
C 0.56 -1.29 1.96
C -0.08 -0.49 1.13
C 0.83 1.04 -2.16
C 0.55 0.05 -0.08
O -2.45 -0.69 0.54
H 0.52 1.50 -3.08
C 2.13 0.82 -1.82
H -2.31 -1.64 0.51
H -1.74 -0.47 2.48
H 3.01 1.05 -2.39
S 2.26 0.08 -0.28
H -1.65 0.93 1.40
H -1.16 0.65 -1.24
C -1.51 -0.15 1.46
C -0.08 0.60 -1.16
O 1.11 -1.98 2.71

Structure: O=C=C(CO)c1cccs1

24
C10H6F3NO4
H -0.63 -0.85 0.97
H 1.16 1.23 -2.34
H -0.68 0.46 -3.80
C 1.66 0.19 1.70
O -2.71 -0.71 -4.26
C 0.41 0.24 -0.57
H 1.53 -0.89 1.74
C -0.61 -0.57 -0.07
C 2.37 1.58 -0.11
N -2.73 -1.08 -3.09
C 1.49 0.68 0.31
O -3.58 -1.81 -2.60
F 0.10 -1.02 3.69
C 0.51 0.26 3.75
C -0.65 0.18 -2.75
C -1.64 -0.63 -2.22
F -0.39 0.95 4.42
H -2.43 -1.64 -0.52
F 1.66 0.26 4.44
O 0.65 0.81 2.53
C -1.64 -1.01 -0.89
O 3.15 2.35 -0.49
C 0.37 0.61 -1.93
H 2.64 0.44 2.10

Structure: O=C=C(COC(F)(F)F)c1ccc([N+](=O)[O-])cc1